Computed reaction thermochemistry (gas phase, 298.15 K, from a machine-learned potential, ±3 kJ/mol)

reaction	heat of reaction (kJ/mol)
Nc1nccc(O)n1 + O[N+](=O)[O-] (nitric acid) -> Nc1ncc([N+](=O)[O-])c(O)n1 + O (water)	-124
Nc1nccc(O)n1 + ClCl (chlorine) -> Nc1ncc(Cl)c(O)n1 + Cl (hydrogen chloride)	-106
Nc1nccc(O)n1 + O[N+](=O)[O-] (nitric acid) -> Nc1nc(O)cc([N+](=O)[O-])n1 + O (water)	-115
Nc1nccc(O)n1 + ClCl (chlorine) -> Nc1nc(O)cc(Cl)n1 + Cl (hydrogen chloride)	-129